## Calculated bond lengths and angles (isolated molecules, atoms numbered as in the SMILES, hydrogens last)

### C[C@H]1Cc2c(C#N)nsc2[C@H](C)C1

bond: length (Å)
- C1-C2: 1.521
- C2-C3: 1.529
- C3-C4: 1.497
- C4:C5: 1.421
- C5-C6: 1.435
- C6#N7: 1.158
- C5:N8: 1.323
- N8:S9: 1.639
- S9:C10: 1.708
- C10-C11: 1.501
- C11-C12: 1.530
- C11-C13: 1.535
- C13-C2: 1.529
- C10:C4: 1.372
- C1-H14: 1.091
- C1-H15: 1.090
- C1-H16: 1.090
- C2-H17: 1.094
- C3-H18: 1.095
- C3-H19: 1.091
- C11-H20: 1.092
- C12-H21: 1.090
- C12-H22: 1.089
- C12-H23: 1.090
- C13-H24: 1.094
- C13-H25: 1.092

angle: value (degrees)
- C1-C2-C3: 110.8
- C1-C2-C13: 111.1
- C3-C2-C13: 109.9
- C2-C3-C4: 110.7
- C3-C4-C5: 127.4
- C3-C4-C10: 123.2
- C5-C4-C10: 109.4
- C4-C5-C6: 122.8
- C4-C5-N8: 117.5
- C6-C5-N8: 119.7
- C5-C6-N7: 176.4
- C5-N8-S9: 108.2
- N8-S9-C10: 96.2
- S9-C10-C11: 126.2

### CC(C)c1ncc(C(=O)O)c2c1[C@H](NN)S[C@@H](C)C2

bond: length (Å)
- C1-C2: 1.528
- C2-C3: 1.528
- C2-C4: 1.516
- C4:N5: 1.337
- N5:C6: 1.326
- C6:C7: 1.393
- C7-C8: 1.484
- C8=O9: 1.206
- C8-O10: 1.352
- C7:C11: 1.407
- C11:C12: 1.403
- C12-C13: 1.513
- C13-N14: 1.459
- N14-N15: 1.420
- C13-S16: 1.805
- S16-C17: 1.805
- C17-C18: 1.519
- C17-C19: 1.515
- C12:C4: 1.408
- C19-C11: 1.510
- C1-H20: 1.090
- C1-H21: 1.088
- C1-H22: 1.091
- C2-H23: 1.089
- C3-H24: 1.089
- C3-H25: 1.090
- C3-H26: 1.090
- C6-H27: 1.080
- O10-H28: 0.965
- C13-H29: 1.098
- N14-H30: 1.011
- N15-H31: 1.012
- N15-H32: 1.019
- C17-H33: 1.091
- C18-H34: 1.090
- C18-H35: 1.089
- C18-H36: 1.090
- C19-H37: 1.092
- C19-H38: 1.091

angle: value (degrees)
- C1-C2-C3: 110.8
- C1-C2-C4: 110.1
- C3-C2-C4: 109.8
- C2-C4-N5: 113.5
- C2-C4-C12: 123.6
- N5-C4-C12: 122.8
- C4-N5-C6: 118.0
- N5-C6-C7: 123.8
- C6-C7-C8: 118.3
- C6-C7-C11: 119.2
- C8-C7-C11: 122.5
- C7-C8-O9: 126.3
- C7-C8-O10: 112.3
- O9-C8-O10: 121.4

### C[C@H]1Cc2c(C(C)(C)C)oc(Nc3ncccc3S)c21

bond: length (Å)
- C1-C2: 1.514
- C2-C3: 1.586
- C3-C4: 1.520
- C4:C5: 1.350
- C5-C6: 1.493
- C6-C7: 1.531
- C6-C8: 1.532
- C6-C9: 1.526
- C5:O10: 1.396
- O10:C11: 1.371
- C11-N12: 1.382
- N12-C13: 1.365
- C13:N14: 1.332
- N14:C15: 1.338
- C15:C16: 1.383
- C16:C17: 1.395
- C17:C18: 1.381
- C18-S19: 1.772
- C11:C20: 1.349
- C20-C2: 1.519
- C20:C4: 1.423
- C18:C13: 1.417
- C1-H21: 1.089
- C1-H22: 1.091
- C1-H23: 1.091
- C2-H24: 1.090
- C3-H25: 1.089
- C3-H26: 1.089
- C7-H27: 1.089
- C7-H28: 1.090
- C7-H29: 1.091
- C8-H30: 1.089
- C8-H31: 1.090
- C8-H32: 1.091
- C9-H33: 1.090
- C9-H34: 1.090
- C9-H35: 1.090
- N12-H36: 1.007
- C15-H37: 1.083
- C16-H38: 1.079
- C17-H39: 1.081
- S19-H40: 1.341

angle: value (degrees)
- C1-C2-C3: 115.2
- C1-C2-C20: 116.5
- C3-C2-C20: 86.6
- C2-C3-C4: 87.2
- C3-C4-C5: 158.1
- C3-C4-C20: 92.7
- C5-C4-C20: 109.2
- C4-C5-C6: 136.9
- C4-C5-O10: 106.6
- C6-C5-O10: 116.5
- C5-C6-C7: 110.2
- C5-C6-C8: 110.0
- C5-C6-C9: 107.6
- C7-C6-C8: 109.4